## Calculated bonds broken and formed (gas phase, 298.15 K, bond dissociation enthalpies in kJ/mol, ±2 kJ/mol)

CC(C)(C)c1nc([N+](=O)[O-])c[nH]1 + CCl → Cc1nc([N+](=O)[O-])c[nH]1 + CC(C)(C)Cl
Broken: C-C in CC(C)(C)c1nc([N+](=O)[O-])c[nH]1 456, C-Cl in CCl 350
Formed: C-C in Cc1nc([N+](=O)[O-])c[nH]1 468, C-Cl in CC(C)(C)Cl 357
ΔH = 806 - 825 = -19 kJ/mol

CC(C)(C)c1ncc[nH]1 + C → CC(C)(C)C + c1c[nH]cn1
Broken: C-C in CC(C)(C)c1ncc[nH]1 444, C-H in C 438
Formed: C-C in CC(C)(C)C 366, C-H in c1c[nH]cn1 489
ΔH = 882 - 855 = 27 kJ/mol

CC(C)c1c[nH]c(C(N)=O)n1 + OO → NC(=O)O + CC(C)c1c[nH]c(O)n1
Broken: C-C in CC(C)c1c[nH]c(C(N)=O)n1 466, O-O in OO 210
Formed: C-O in NC(=O)O 457, C-O in CC(C)c1c[nH]c(O)n1 498
ΔH = 676 - 955 = -279 kJ/mol

CC(C)c1c[nH]c(C2CC2)n1 + Cl → CC(C)c1nc(C2CC2)[nH]c1Cl + [H][H]
Broken: C-H in CC(C)c1c[nH]c(C2CC2)n1 502, Cl-H in Cl 431
Formed: C-Cl in CC(C)c1nc(C2CC2)[nH]c1Cl 425, H-H in [H][H] 435
ΔH = 933 - 860 = 73 kJ/mol

CC(C)c1c[nH]c(CO)n1 + CCl → CC(C)C + OCc1nc(Cl)c[nH]1
Broken: C-C in CC(C)c1c[nH]c(CO)n1 450, C-Cl in CCl 350
Formed: C-C in CC(C)C 369, C-Cl in OCc1nc(Cl)c[nH]1 420
ΔH = 800 - 789 = 11 kJ/mol